## Reaction enthalpies from bond strengths (calculated, gas phase, 298.15 K, bond dissociation enthalpies in kJ/mol, ±2 kJ/mol)

CCCC(=O)OCN + CCl -> CCC(=O)OCN + CCCl; broken C-C in CCCC(=O)OCN 358.0, C-Cl in CCl 349.7; formed C-C in CCC(=O)OCN 362.2, C-Cl in CCCl 354.2; ΔH 707.7 - 716.4 = -8.7 kJ/mol

CCCC(=O)OCS + ClCl -> O=C(CCCl)OCS + CCl; broken C-C in CCCC(=O)OCS 375.9, Cl-Cl in ClCl 242.0; formed C-Cl in O=C(CCCl)OCS 351.7, C-Cl in CCl 349.7; ΔH 617.9 - 701.4 = -83.5 kJ/mol

CCCC(=O)OC[N+](=O)[O-] + C -> CCCC(C)=O + O=[N+]([O-])CO; broken C-O in CCCC(=O)OC[N+](=O)[O-] 416.5, C-H in C 438.0; formed C-C in CCCC(C)=O 352.7, O-H in O=[N+]([O-])CO 453.5; ΔH 854.5 - 806.2 = 48.3 kJ/mol

CCCC(=O)OCc1ccccc1 + S -> O=C(CS)OCc1ccccc1 + CC; broken C-C in CCCC(=O)OCc1ccccc1 359.3, S-H in S 380.5; formed C-S in O=C(CS)OCc1ccccc1 290.1, C-H in CC 422.8; ΔH 739.8 - 712.9 = 26.9 kJ/mol

CCCOC(=O)CC + BrBr -> CCBr + CCC(=O)OCBr; broken C-C in CCCOC(=O)CC 372.7, Br-Br in BrBr 192.5; formed C-Br in CCBr 296.5, C-Br in CCC(=O)OCBr 276.8; ΔH 565.2 - 573.3 = -8.1 kJ/mol